# Geometry (calculated, gas phase, Å, at the energy minimum)

18
C6H10ClN
C -1.159 0.089 1.786
Cl -1.200 -1.318 2.896
H -0.796 1.343 -1.188
H -2.104 0.081 1.248
H -1.425 0.690 -2.799
H -0.862 -1.564 -2.152
H 0.958 -1.543 -0.334
C 0.006 -0.013 0.843
H 2.147 1.920 -0.329
H -0.618 -1.962 0.278
H -1.064 0.982 2.392
C -0.665 -0.747 -1.468
H 2.925 0.670 0.621
C -0.042 -1.143 -0.156
H 1.955 0.225 -0.802
C 2.029 0.905 0.048
N 0.894 0.891 0.950
C -0.979 0.495 -1.835
SMILES: C=CC/C(CCl)=N\C

30
C11H16N2O
C 1.632 -1.489 1.111
H -3.222 -0.076 1.795
C 3.808 -0.397 -1.629
H -3.520 2.337 2.218
H 3.223 0.437 -2.012
H 0.579 0.217 1.487
C -1.566 1.780 -0.487
C 2.032 -1.202 -0.316
H -0.195 -2.553 -0.724
C -0.065 -1.621 -1.281
H -0.410 -1.813 -2.297
C -0.916 -0.545 -0.653
C -3.281 2.576 1.183
O 3.322 -0.804 -0.353
H 2.444 -2.035 1.587
H 2.162 0.330 1.854
H -1.885 -1.852 0.743
H -4.222 2.701 0.646
C -2.553 0.171 0.981
N 1.360 -0.285 1.893
H 0.747 -2.120 1.132
N 1.340 -1.232 -1.380
C -2.450 1.493 0.556
H -0.120 1.023 -1.880
C -1.797 -0.834 0.384
H -1.466 2.801 -0.831
H 3.748 -1.217 -2.340
H 4.839 -0.102 -1.466
C -0.811 0.779 -1.084
H -2.760 3.532 1.163
SMILES: CO/C(CN)=N/Cc1ccc(C)cc1

19
C5H9ClF3P
F 2.196 -2.177 1.472
H -2.413 -0.599 0.149
H 0.267 -1.754 -1.114
Cl 0.752 0.538 1.729
C 0.541 -1.491 -0.091
H -0.223 -1.882 0.579
F 2.842 -1.734 -0.532
C -2.179 0.465 0.161
C 1.828 -2.226 0.193
H -3.045 0.996 -0.235
H -1.997 0.787 1.185
C 0.632 0.025 0.010
C -0.465 2.575 -0.540
H -1.282 3.158 -0.964
H 1.554 0.369 -0.458
H 0.461 2.907 -1.008
F 1.700 -3.519 -0.132
H -0.413 2.751 0.533
P -0.756 0.814 -0.937
SMILES: CP(C)[C@@H](Cl)CC(F)(F)F

25
C7H15NOSi
C -1.928 -0.888 2.413
H 0.234 2.559 -2.514
H 1.013 -0.359 -3.091
C 0.806 1.357 -0.886
H 1.202 -0.381 3.245
H -0.709 -2.539 -0.016
H -1.921 -0.307 3.336
H -0.989 1.954 1.799
H 2.082 1.015 -3.311
H 2.011 -0.705 1.707
C 0.250 1.492 -2.281
H 0.416 -1.423 -0.792
C 1.139 -0.946 2.314
H -2.845 -0.647 1.872
H -1.328 -1.124 -0.860
H 0.628 0.863 -4.305
Si -0.415 -0.539 1.376
O 1.854 0.810 -0.623
N 0.041 2.013 0.094
H -0.798 1.184 -2.249
C 1.040 0.707 -3.310
C -0.515 -1.486 -0.229
C -0.464 1.342 1.060
H 1.168 -2.008 2.564
H -1.972 -1.943 2.686
SMILES: CCC(=O)/N=C\[Si](C)(C)C

20
C9H6BrN3O
H -1.354 0.189 1.725
C -0.969 -2.772 -1.201
C -1.212 -1.890 -0.183
H 0.926 4.208 2.467
C 0.796 -1.362 -2.069
C 0.086 2.435 1.947
C 0.046 -2.501 -2.151
O -0.741 2.345 2.836
H 1.602 3.450 1.038
H 1.577 -1.130 -2.779
H 0.219 -3.214 -2.944
Br -2.567 -2.269 1.071
N 0.953 3.456 1.804
C 0.212 1.366 0.899
C -0.617 0.274 0.940
H -1.554 -3.676 -1.278
C 0.554 -0.443 -1.020
C -0.456 -0.694 -0.059
N 1.336 0.675 -0.990
N 1.164 1.553 -0.051
SMILES: NC(=O)c1cc2c(Br)cccc2nn1

18
C6H10O2
O 1.362 -3.856 -0.454
H -0.028 3.125 -1.208
H -1.470 3.201 -0.199
H 0.753 -1.634 -1.382
C -0.645 0.545 -0.379
H -0.679 -0.971 1.235
C 0.368 -1.744 -0.378
C 0.639 -3.016 0.318
H 0.053 3.866 0.388
H -0.289 0.580 -1.410
H -1.731 0.675 -0.408
H 1.044 1.575 0.457
C -0.331 -0.781 0.225
O 0.282 -3.309 1.431
C -0.039 1.699 0.420
C -0.390 3.052 -0.182
H 1.496 -4.652 0.075
H -0.394 1.647 1.451
SMILES: CCC/C=C/C(=O)O